**Conformers (calculated, isolated molecules, atoms numbered as in the SMILES, hydrogens last, ±0.004 eV)**

**C#CCCCCc1ccccc1**

conformer  shape                                                                   energy above the lowest (eV)
1          C2-C3-C4-C5 -64°; C3-C4-C5-C6 178°; C4-C5-C6-C7 63°; C5-C6-C7-C8 -106°  0.000
2          C2-C3-C4-C5 57°; C3-C4-C5-C6 61°; C4-C5-C6-C7 58°; C5-C6-C7-C8 -113°    0.001
3          C2-C3-C4-C5 64°; C3-C4-C5-C6 -179°; C4-C5-C6-C7 -177°; C5-C6-C7-C8 89°  0.009
4          C2-C3-C4-C5 -178°; C3-C4-C5-C6 180°; C4-C5-C6-C7 64°; C5-C6-C7-C8 75°   0.011
5          C2-C3-C4-C5 180°; C3-C4-C5-C6 180°; C4-C5-C6-C7 180°; C5-C6-C7-C8 89°   0.013

**C#CCCCCl**

conformer  shape                                energy above the lowest (eV)
1          C2-C3-C4-C5 61°; C3-C4-C5-Cl6 65°    0.000
2          C2-C3-C4-C5 177°; C3-C4-C5-Cl6 64°   0.030
3          C2-C3-C4-C5 63°; C3-C4-C5-Cl6 179°   0.032
4          C2-C3-C4-C5 180°; C3-C4-C5-Cl6 180°  0.058
5          C2-C3-C4-C5 -81°; C3-C4-C5-Cl6 70°   0.159

**C#CCCCF**

conformer  shape                                energy above the lowest (eV)
1          C2-C3-C4-C5 64°; C3-C4-C5-F6 63°     0.000
2          C2-C3-C4-C5 -178°; C3-C4-C5-F6 -62°  0.022
3          C2-C3-C4-C5 63°; C3-C4-C5-F6 179°    0.038
4          C2-C3-C4-C5 -180°; C3-C4-C5-F6 180°  0.059
5          C2-C3-C4-C5 73°; C3-C4-C5-F6 -69°    0.124

**C#CCCCOC(F)(F)F**

conformer  shape                                                                    energy above the lowest (eV)
1          C2-C3-C4-C5 -62°; C3-C4-C5-O6 -64°; C4-C5-O6-C7 179°; C5-O6-C7-F8 -180°  0.000
2          C2-C3-C4-C5 -177°; C3-C4-C5-O6 -62°; C4-C5-O6-C7 180°; C5-O6-C7-F8 -60°  0.030
3          C2-C3-C4-C5 62°; C3-C4-C5-O6 179°; C4-C5-O6-C7 179°; C5-O6-C7-F8 180°    0.036
4          C2-C3-C4-C5 62°; C3-C4-C5-O6 60°; C4-C5-O6-C7 102°; C5-O6-C7-F8 -57°     0.037
5          C2-C3-C4-C5 -60°; C3-C4-C5-O6 -56°; C4-C5-O6-C7 -73°; C5-O6-C7-F8 -167°  0.056

**C#CCCCOc1ccccc1**

conformer  shape                                                                    energy above the lowest (eV)
1          C2-C3-C4-C5 -63°; C3-C4-C5-O6 -63°; C4-C5-O6-C7 180°; C5-O6-C7-C8 -1°    0.000
2          C2-C3-C4-C5 -61°; C3-C4-C5-O6 -62°; C4-C5-O6-C7 178°; C5-O6-C7-C8 -178°  0.000
3          C2-C3-C4-C5 177°; C3-C4-C5-O6 62°; C4-C5-O6-C7 -179°; C5-O6-C7-C8 179°   0.023
4          C2-C3-C4-C5 63°; C3-C4-C5-O6 178°; C4-C5-O6-C7 -178°; C5-O6-C7-C8 -2°    0.037

**C#CCCC[S@@](C)=O**

conformer  shape                                                  energy above the lowest (eV)
1          C2-C3-C4-C5 -60°; C3-C4-C5-S6 -67°; C4-C5-S6-C7 -173°  0.000
2          C2-C3-C4-C5 63°; C3-C4-C5-S6 81°; C4-C5-S6-C7 -173°    0.033
3          C2-C3-C4-C5 -60°; C3-C4-C5-S6 180°; C4-C5-S6-C7 -174°  0.035
4          C2-C3-C4-C5 -61°; C3-C4-C5-S6 -167°; C4-C5-S6-C7 -65°  0.036
5          C2-C3-C4-C5 178°; C3-C4-C5-S6 177°; C4-C5-S6-C7 -176°  0.056